Calculated acidities (isolated molecules, 298.15 K, ±2 kJ/mol)

**COc1ccc(S(C)(=O)=O)cc1S(N)(=O)=O**

ion formed: atom; deprotonation enthalpy (kJ/mol)
COc1ccc(S(C)(=O)=O)cc1S([NH-])(=O)=O: N; 1409
[CH2-]S(=O)(=O)c1ccc(OC)c(S(N)(=O)=O)c1: C; 1492

**BCB(O)O**

BCB([O-])O: O; 1472